Isomers of C10H10ClNS (computed, isolated molecules, 298.15 K, machine-learned potential, ±0.6 kcal/mol)

| isomer | enthalpy above the lowest of these (kcal/mol) |
| --- | --- |
| N#Cc1ccc(CSCCCl)cc1 | 16.7 |
| C=C[C@H](Cl)S/C=C/c1ccncc1 | 44.8 |
| CC(C)(Cl)c1cccc2scnc12 | 0.0 |
| N#CCCSCc1ccc(Cl)cc1 | 17.0 |